# Calculated conformers of COC(=O)CC(=N)OCSC (gas phase, atoms numbered as in the SMILES, hydrogens last, machine-learned potential, ±0.004 eV)

conformer	shape	relative energy (eV)
1	C1-O2-C3-O4 0°; O2-C3-C5-C6 -180°; C3-C5-C6-N7 0°; C5-C6-O8-C9 180°; C6-O8-C9-S10 179°; hydrogen bond N7-H···O4 2.05 Å	0.000
2	C1-O2-C3-O4 -1°; O2-C3-C5-C6 165°; C3-C5-C6-N7 5°; C5-C6-O8-C9 -179°; C6-O8-C9-S10 179°; hydrogen bond N7-H···O4 2.06 Å	0.000
3	C1-O2-C3-O4 1°; O2-C3-C5-C6 -166°; C3-C5-C6-N7 -10°; C5-C6-O8-C9 179°; C6-O8-C9-S10 179°; hydrogen bond N7-H···O4 2.07 Å	0.001
4	C1-O2-C3-O4 -1°; O2-C3-C5-C6 172°; C3-C5-C6-N7 110°; C5-C6-O8-C9 172°; C6-O8-C9-S10 -165°	0.029